Bond strengths of C[Si](C)(C)C=CC#N, computed (isolated molecules, 298.15 K, machine-learned potential, ±1.9 kJ/mol)

| bond | radicals formed | bond dissociation enthalpy (kJ/mol) |
| --- | --- | --- |
| C-Si | methyl radical, [CH3] + C[Si](C)C=CC#N | 379.1 |
| C-H | [CH2][Si](C)(C)C=CC#N + hydrogen atom, [H] | 423.2 |
| C-H | C[Si](C)(C)C=[C]C#N + hydrogen atom, [H] | 428.5 |
| C-H | C[Si](C)(C)[C]=CC#N + hydrogen atom, [H] | 433.4 |
| C-Si | C[Si](C)C + [CH]=CC#N | 438.4 |
| C-C | [CH]=C[Si](C)(C)C + [C]#N | 539.0 |